Computed effects of one substituent (gas phase, 298.15 K, ±0.5 kcal/mol)

Bond dissociation enthalpy

substituent	molecule	product	bond dissociation enthalpy (kcal/mol)
vinyl	C=CCOP(=O)(O)OC	[CH2]C=C + COP([O])(=O)O	77.4
ethynyl	C#CCOP(=O)(O)OC	C#C[CH2] + COP([O])(=O)O	77.4
2-thienyl	COP(=O)(O)OCc1cccs1	COP([O])(=O)O + [CH2]c1cccs1	77.7
isopropenyl	C=C(C)COP(=O)(O)OC	[CH2]C(=C)C + COP([O])(=O)O	79.0
4-(trifluoromethyl)phenyl	COP(=O)(O)OCc1ccc(C(F)(F)F)cc1	COP([O])(=O)O + [CH2]c1ccc(C(F)(F)F)cc1	79.7
4-chlorophenyl	COP(=O)(O)OCc1ccc(Cl)cc1	COP([O])(=O)O + [CH2]c1ccc(Cl)cc1	80.0
4-pyridyl	COP(=O)(O)OCc1ccncc1	COP([O])(=O)O + [CH2]c1ccncc1	80.2
phenyl	COP(=O)(O)OCc1ccccc1	COP([O])(=O)O + [CH2]c1ccccc1	80.3
4-methoxyphenyl	COc1ccc(COP(=O)(O)OC)cc1	[CH2]c1ccc(OC)cc1 + COP([O])(=O)O	80.4
4-methylphenyl	COP(=O)(O)OCc1ccc(C)cc1	COP([O])(=O)O + [CH2]c1ccc(C)cc1	80.5
mercapto	COP(=O)(O)OCS	COP([O])(=O)O + [CH2]S	86.5
H	COP(=O)(O)OC	[CH3] + COP([O])(=O)O	90.5
cyclopropyl	COP(=O)(O)OCC1CC1	COP([O])(=O)O + [CH2]C1CC1	90.6
trifluoromethyl	COP(=O)(O)OCC(F)(F)F	COP([O])(=O)O + [CH2]C(F)(F)F	91.1
carbamoyl	COP(=O)(O)OCC(N)=O	COP([O])(=O)O + [CH2]C(N)=O	91.2
propargyl	C#CCCOP(=O)(O)OC	C#CC[CH2] + COP([O])(=O)O	93.6
cyanomethyl	COP(=O)(O)OCCC#N	COP([O])(=O)O + [CH2]CC#N	94.2
methylsulfonyl	COP(=O)(O)OCS(C)(=O)=O	COP([O])(=O)O + [CH2]S(C)(=O)=O	95.2
acetoxy	COP(=O)(O)OCOC(C)=O	COP([O])(=O)O + [CH2]OC(C)=O	96.3
hydroxy	COP(=O)(O)OCO	COP([O])(=O)O + [CH2]O	97.3

substituent	molecule	product	bond dissociation enthalpy (kcal/mol)
cyano	CCC(=N)OCC#N	CCC(=N)O[CH]C#N + [H]	90.0
oxiranyl	CCC(=N)OCC1CO1	CCC(=N)O[CH]C1CO1 + [H]	95.9
mercapto	CCC(=N)OCS	CCC(=N)O[CH]S + [H]	97.2
chloromethyl	CCC(=N)OCCCl	CCC(=N)O[CH]CCl + [H]	98.3
carboxymethyl	CCC(=N)OCCC(=O)O	CCC(=N)O[CH]CC(=O)O + [H]	98.6
H	CCC(=N)OC	[CH2]OC(=N)CC + [H]	99.0

Deprotonation enthalpy

substituent	molecule	product	deprotonation enthalpy (kcal/mol)
cyano	N#Cc1cccc(NC(=O)CBr)c1	N#Cc1cccc(NC(=O)[CH-]Br)c1	349.2
methylsulfonyl	CS(=O)(=O)c1cccc(NC(=O)CBr)c1	CS(=O)(=O)c1cccc(NC(=O)[CH-]Br)c1	349.6
carbamoyl	NC(=O)c1cccc(NC(=O)CBr)c1	NC(=O)c1cccc(NC(=O)[CH-]Br)c1	351.6
trifluoromethyl	O=C(CBr)Nc1cccc(C(F)(F)F)c1	O=C([CH-]Br)Nc1cccc(C(F)(F)F)c1	351.7
acetyl	CC(=O)c1cccc(NC(=O)CBr)c1	CC(=O)c1cccc(NC(=O)[CH-]Br)c1	352.4
carboxy	O=C(CBr)Nc1cccc(C(=O)O)c1	O=C([CH-]Br)Nc1cccc(C(=O)O)c1	353.6
chloro	O=C(CBr)Nc1cccc(Cl)c1	O=C([CH-]Br)Nc1cccc(Cl)c1	353.7
acetamido	CC(=O)Nc1cccc(NC(=O)CBr)c1	CC(=O)Nc1cccc(NC(=O)[CH-]Br)c1	354.2
methylthio	CSc1cccc(NC(=O)CBr)c1	CSc1cccc(NC(=O)[CH-]Br)c1	355.2
aminomethyl	NCc1cccc(NC(=O)CBr)c1	NCc1cccc(NC(=O)[CH-]Br)c1	356.2
benzyl	O=C(CBr)Nc1cccc(Cc2ccccc2)c1	O=C([CH-]Br)Nc1cccc(Cc2ccccc2)c1	356.5
methoxy	COc1cccc(NC(=O)CBr)c1	COc1cccc(NC(=O)[CH-]Br)c1	356.6
tert-butyl	CC(C)(C)c1cccc(NC(=O)CBr)c1	CC(C)(C)c1cccc(NC(=O)[CH-]Br)c1	357.5
cyclopropyl	O=C(CBr)Nc1cccc(C2CC2)c1	O=C([CH-]Br)Nc1cccc(C2CC2)c1	357.6
isopropyl	CC(C)c1cccc(NC(=O)CBr)c1	CC(C)c1cccc(NC(=O)[CH-]Br)c1	357.7
H	O=C(CBr)Nc1ccccc1	O=C([CH-]Br)Nc1ccccc1	357.8
ethyl	CCc1cccc(NC(=O)CBr)c1	CCc1cccc(NC(=O)[CH-]Br)c1	358.0
methyl	Cc1cccc(NC(=O)CBr)c1	Cc1cccc(NC(=O)[CH-]Br)c1	358.5
amino	Nc1cccc(NC(=O)CBr)c1	Nc1cccc(NC(=O)[CH-]Br)c1	358.6
dimethylamino	CN(C)c1cccc(NC(=O)CBr)c1	CN(C)c1cccc(NC(=O)[CH-]Br)c1	359.0